**Conformers (computed, gas phase, atoms numbered as in the SMILES, hydrogens last, from a machine-learned potential, ±0.1 kcal/mol)**

O=C[C@H](/C=C/F)c1ccc(C(F)(F)F)cc1:

conformer	shape	energy above the lowest (kcal/mol)
1	O1-C2-C3-C4 1°; C2-C3-C4-C5 -138°; C2-C3-C7-C8 -125°; C9-C10-C11-F12 28°	0.00
2	O1-C2-C3-C4 10°; C2-C3-C4-C5 125°; C2-C3-C7-C8 53°; C9-C10-C11-F12 -90°	0.34
3	O1-C2-C3-C4 8°; C2-C3-C4-C5 125°; C2-C3-C7-C8 -127°; C9-C10-C11-F12 153°	0.35
4	O1-C2-C3-C4 -121°; C2-C3-C4-C5 115°; C2-C3-C7-C8 -101°; C9-C10-C11-F12 -71°	0.93

O=C[C@H](/C=C/F)c1ccc([N+](=O)[O-])cc1:

conformer	shape	energy above the lowest (kcal/mol)
1	O1-C2-C3-C4 1°; C2-C3-C4-C5 -135°; C2-C3-C7-C8 52°; C9-C10-N11-O12 0°	0.00
2	O1-C2-C3-C4 -128°; C2-C3-C4-C5 118°; C2-C3-C7-C8 -52°; C9-C10-N11-O12 0°	0.16
3	O1-C2-C3-C4 10°; C2-C3-C4-C5 125°; C2-C3-C7-C8 -127°; C9-C10-N11-O12 -1°	0.21
4	O1-C2-C3-C4 9°; C2-C3-C4-C5 -6°; C2-C3-C7-C8 78°; C9-C10-N11-O12 -180°	0.68
5	O1-C2-C3-C4 -107°; C2-C3-C4-C5 -128°; C2-C3-C7-C8 58°; C9-C10-N11-O12 0°	1.05

O=C[C@H](/C=C\F)c1ccc([N+](=O)[O-])cc1:

conformer	shape	energy above the lowest (kcal/mol)
1	O1-C2-C3-C4 11°; C2-C3-C4-C5 148°; C2-C3-C7-C8 -129°; C9-C10-N11-O12 -179°	0.00
2	O1-C2-C3-C4 8°; C2-C3-C4-C5 137°; C2-C3-C7-C8 -123°; C9-C10-N11-O12 -179°	0.05
3	O1-C2-C3-C4 6°; C2-C3-C4-C5 162°; C2-C3-C7-C8 75°; C9-C10-N11-O12 180°	0.25